# Enthalpies of isomers (computed, gas phase, 298.15 K)

## C9H10O4 (±1 kJ/mol)

isomer: ΔH relative to the lowest isomer listed (kJ/mol)
- CC(=O)O/C=C/[C@H](O)c1ccco1: 0
- CC(=O)O/C=C\[C@H](O)c1ccco1: 0

## C5H9NO (±0.7 kJ/mol)

- C/C=C/CC(N)=O: 0
- C/C=C\CC(N)=O: 4

## C7H9N (±0.8 kJ/mol)

- CC/C=C/C=C\C#N: 0
- CC/C=C/C=C/C#N: 2
- CC/C=C\C=C/C#N: 7
- CC/C=C\C=C\C#N: 8

## C16H20O (±1.1 kJ/mol)

- C=C(CO/C=C/C1CCC1)Cc1ccccc1: 0
- C=C(CO/C=C\C1CCC1)Cc1ccccc1: 2

## C15H17F2N5O (±1.4 kJ/mol)

- CC(=O)NC(F)(F)[C@H]1CCc2ccc([C@H](C)c3nnn[nH]3)cc21: 0
- CC(=O)NC(F)(F)[C@H]1CCc2ccc([C@@H](C)c3nnn[nH]3)cc21: 4

## C13H15ClO2 (±1.1 kJ/mol)

- C=C(CO/C=C\COC)c1ccc(Cl)cc1: 0
- C=C(CO/C=C/COC)c1ccc(Cl)cc1: 0

## C3H5ClO (±0.6 kJ/mol)

- C/C(O)=C/Cl: 0
- C/C(O)=C\Cl: 18

## C9H7F3N2 (±1 kJ/mol)

- FC(F)(F)/N=C/C=C/c1ccncc1: 0
- FC(F)(F)/N=C/C=C\c1ccncc1: 13
- FC(F)(F)/N=C\C=C\c1ccncc1: 14
- FC(F)(F)/N=C\C=C/c1ccncc1: 28